Reaction enthalpies from bond strengths, computed (isolated molecules, 298.15 K, bond dissociation enthalpies in kJ/mol, from a machine-learned potential, ±2 kJ/mol)

CC#CCC(=O)CSC + Br → CSCC(=O)Br + CC#CC
Broken: C-C in CC#CCC(=O)CSC 303, Br-H in Br 365
Formed: C-Br in CSCC(=O)Br 287, C-H in CC#CC 380
ΔH = 668 - 667 = 1 kJ/mol

CC(C)(C)C#[N+][O-] + Cl → CC(C)(Cl)C#[N+][O-] + C
Broken: C-C in CC(C)(C)C#[N+][O-] 315, Cl-H in Cl 431
Formed: C-Cl in CC(C)(Cl)C#[N+][O-] 281, C-H in C 438
ΔH = 746 - 719 = 27 kJ/mol

COc1cnco1 + CCl → COC + Clc1cnco1
Broken: O-C in COc1cnco1 458, C-Cl in CCl 350
Formed: O-C in COC 349, C-Cl in Clc1cnco1 424
ΔH = 808 - 773 = 35 kJ/mol

C=CC(CC#N)OC=N + [H][H] → C=CCOC=N + CC#N
Broken: C-C in C=CC(CC#N)OC=N 282, H-H in [H][H] 435
Formed: C-H in C=CCOC=N 349, C-H in CC#N 403
ΔH = 717 - 752 = -35 kJ/mol

Fc1nc(Br)no1 + CCl → CBr + Fc1nc(Cl)no1
Broken: Br-C in Fc1nc(Br)no1 350, C-Cl in CCl 350
Formed: Br-C in CBr 294, C-Cl in Fc1nc(Cl)no1 414
ΔH = 700 - 708 = -8 kJ/mol

CCC(C)CS + OO → O + CCC(C)C(O)S
Broken: H-C in CCC(C)CS 392, O-O in OO 210
Formed: H-O in O 496, C-O in CCC(C)C(O)S 377
ΔH = 602 - 873 = -271 kJ/mol